Bonds broken and formed, computed (isolated molecules, 298.15 K, bond dissociation enthalpies in kcal/mol, from a machine-learned potential, ±0.5 kcal/mol)

O=C(CCl)OCF + OO → O=C(CCl)OO + OCF
Broken: O-C in O=C(CCl)OCF 94.2, O-O in OO 50.1
Formed: O-O in O=C(CCl)OO 44.8, C-O in OCF 103.1
ΔH = 144.3 - 147.9 = -3.6 kcal/mol